## Geometry, computed (gas phase, Å, at the energy minimum)

### CC(C)(C)[C@@H]1CCC[C@H](CN)N1, C10H22N2

Rotational constants (GHz): 1.279, 0.653, 0.494

34
CC(C)(C)[C@@H]1CCC[C@H](CN)N1 C10H22N2
H 0.7630 -1.8687 -2.1056
C 0.6868 -0.0304 -0.1288
C 1.2671 0.9299 0.9068
H 1.0151 0.3279 -1.1239
H 3.0688 -2.5370 -0.2249
H -4.2381 0.0695 -1.2412
H 2.3545 0.9459 0.8397
H -1.2034 -0.6298 -0.6609
C 0.8266 -2.1063 1.3371
C 1.1950 -1.4836 -0.0084
C -2.8270 1.2461 -0.3266
H 1.0792 2.7341 -0.2476
C -1.3133 1.3389 -0.3189
H 3.2224 -1.0187 0.6500
H 0.9964 0.5774 1.9043
H -1.1759 2.0437 1.6892
H -1.1912 3.3326 0.4797
C 0.5819 -2.3258 -1.1305
C 2.7140 -1.5065 -0.1803
C 0.7210 2.3410 0.7089
N -3.2659 0.3134 -1.3669
H 1.0305 -3.3200 -1.1364
H 1.1326 -3.1538 1.3557
H -3.1910 0.7476 -2.2777
H -3.2467 2.2522 -0.4374
N -0.7672 0.0240 -0.0232
H -0.4929 -2.4592 -1.0068
H -0.9876 1.6851 -1.3194
H -0.2472 -2.0539 1.5075
H 1.3285 -1.6011 2.1622
H 3.0126 -1.0080 -1.1047
H -3.1469 0.8514 0.6382
H 1.1007 3.0051 1.4866
C -0.8023 2.3371 0.7043

### CC(C)(C)[C@@H]1CCC[C@@H](Cc2ccccc2)N1, C16H25N

Rotational constants (GHz): 0.670, 0.350, 0.270

42
CC(C)(C)[C@@H]1CCC[C@@H](Cc2ccccc2)N1 C16H25N
N 0.4707 -0.9818 -0.1224
C -1.7077 -1.7388 -0.8474
C -1.2787 -1.5869 -2.3024
H -0.1210 0.9630 -2.1827
C -0.9637 -0.7529 0.0490
C 2.7001 3.3807 0.8300
H -1.8573 -2.9637 1.6597
H -0.5153 1.1306 1.9264
H -1.5920 -0.6082 -2.6750
H 4.5415 2.3722 0.3799
H 0.5061 -2.7648 -2.1618
C -2.8131 -0.4362 1.7126
C 1.5385 1.6321 -1.0333
H -2.9834 0.5719 1.3295
H -0.2919 2.6495 -0.5823
H 0.9846 -0.3582 0.4866
C 2.9053 1.5703 -0.7489
H -2.7836 -1.5897 -0.7597
H 3.5231 0.8405 -1.2572
H -1.7811 -2.3302 -2.9229
C -1.1489 -2.2585 2.0939
H 0.5441 -0.1961 2.4252
H -1.4805 -2.7540 -0.5153
H -1.3017 -2.2602 3.1743
H -3.0802 -0.4420 2.7700
H 0.5590 -1.5656 -3.4524
H 0.7254 4.1906 1.0537
C -1.3504 -0.8473 1.5437
H 3.1479 4.0532 1.5477
H 1.4306 0.6985 -2.9558
H -1.2491 0.2660 -0.2702
C 1.3411 3.4571 0.5521
H -3.4907 -1.1159 1.1985
C 0.9103 0.6625 -1.9952
C 0.2324 -1.7412 -2.4255
C 0.7683 2.5865 -0.3710
H 2.0224 -1.0811 -1.4616
C 0.9680 -0.7937 -1.4848
H -0.8765 0.1903 3.3781
C -0.4950 0.1278 2.3582
C 3.4821 2.4345 0.1738
H -0.1399 -2.6108 1.8846

### CC(C)(C)[C@@H]1CCC[C@H](Cl)N1, C9H18ClN

Rotational constants (GHz): 1.505, 0.595, 0.482

29
CC(C)(C)[C@@H]1CCC[C@H](Cl)N1 C9H18ClN
H -0.2871 2.1110 -2.7235
H -1.5647 2.7954 -0.6816
C 0.0688 -0.2496 -0.2215
H 1.8366 0.7851 -0.2474
H 1.1066 1.9682 -1.6730
H 2.4458 -1.4757 0.3130
H 1.9405 -2.1981 2.5914
Cl 3.5633 0.0338 1.6801
H -2.6511 -0.0398 -0.9731
H 0.3008 -2.8083 0.8377
C -1.8932 0.2718 -1.6899
N 1.2688 0.2918 0.4289
H 1.0744 -0.6877 2.9026
C 2.0794 -0.7369 1.0359
H -1.1107 -0.2069 1.5718
H 0.6462 0.6136 -2.7179
H -0.5523 -2.4932 2.3379
C 1.3146 -1.4296 2.1397
H -1.6547 -1.3930 0.3836
H -0.2467 2.4343 0.4427
C 0.0390 -2.0224 1.5524
H -1.6239 -0.5913 -2.3020
H 0.3478 -1.0154 -0.9685
H -1.8277 1.6796 0.6535
H -2.3452 1.0181 -2.3439
C -0.7738 -0.9457 0.8421
C -0.6647 0.8646 -0.9990
C -1.0982 2.0096 -0.0855
C 0.2615 1.4169 -2.0863

### CC(C)(C)[C@@H]1CCC[C@@H](F)N1, C9H18FN

Rotational constants (GHz): 1.823, 0.756, 0.661

29
CC(C)(C)[C@@H]1CCC[C@@H](F)N1 C9H18FN
C 0.2181 -0.2248 0.1407
H -1.9215 -0.1221 -0.0235
H 2.0932 1.4676 -1.1899
H 2.6929 -0.1780 -0.9255
C 1.9945 0.4282 -1.5055
F 1.0904 0.3297 2.8914
C -1.2403 0.5061 2.5652
H -1.4078 0.4735 -2.0996
C -0.3892 0.8599 -2.0839
C 0.4953 -1.4715 -2.0129
N 0.3348 1.0792 0.8051
H -0.5228 -1.8560 -2.0459
H 1.2281 1.5062 0.6075
H -2.0110 1.1895 2.2045
H 0.9484 -0.9314 0.5631
H -0.4030 1.8387 -1.6070
H 0.8587 -1.4124 -3.0394
H 0.2266 2.1050 2.5730
H -1.3142 0.4553 3.6505
C 0.1046 1.0894 2.2002
H -0.0672 0.9838 -3.1189
H -1.2784 -1.7648 -0.0236
H -2.4154 -1.2486 2.1332
H 1.1169 -2.1917 -1.4774
C 0.5611 -0.0911 -1.3588
C -1.1730 -0.7786 0.4261
H -0.7039 -1.5631 2.3738
C -1.4157 -0.8650 1.9288
H 2.2997 0.3867 -2.5514